## Enthalpies of isomers of C12H12F2N6OS, calculated (gas phase, 298.15 K, ±0.9 kcal/mol)

isomer,ΔH relative to the lowest isomer listed (kcal/mol)
CSc1cc(NOC(F)F)cc(C#N)c1NCc1ncn[nH]1,0.0
CC(C)[C@H](O)c1n[nH]c(C(F)F)c1/N=C/c1snnc1C#N,5.7